**Conformers (computed, isolated molecules, atoms numbered as in the SMILES, hydrogens last, machine-learned potential, ±0.4 kJ/mol)**

CS(=O)(=O)[C@@H]1CN[C@H]2CCOC[C@H]21:

conformer: shape, energy above the lowest (kJ/mol)
1: C1-S2-C5-C6 -174°; N7 on C8 axial; C5 on C13 equatorial, 0.0
2: C1-S2-C5-C6 -62°; N7 on C8 axial; C5 on C13 equatorial, 0.8
3: C1-S2-C5-C6 -61°; N7 on C8 axial; C5 on C13 equatorial, 3.9
4: C1-S2-C5-C6 -174°; N7 on C8 axial; C5 on C13 equatorial, 3.9
5: C1-S2-C5-C6 67°; N7 on C8 axial; C5 on C13 equatorial, 5.5

C=C[C@@H](CF)S/C=C/Cl:

1: C1-C2-C3-C4 -8°; C2-C3-C4-F5 -62°; C2-C3-S6-C7 -59°; C3-S6-C7-C8 -136°, 0.0
2: C1-C2-C3-C4 -13°; C2-C3-C4-F5 -172°; C2-C3-S6-C7 -60°; C3-S6-C7-C8 -130°, 2.9
3: C1-C2-C3-C4 -2°; C2-C3-C4-F5 -67°; C2-C3-S6-C7 160°; C3-S6-C7-C8 133°, 3.2
4: C1-C2-C3-C4 125°; C2-C3-C4-F5 -66°; C2-C3-S6-C7 171°; C3-S6-C7-C8 135°, 3.2
5: C1-C2-C3-C4 124°; C2-C3-C4-F5 60°; C2-C3-S6-C7 67°; C3-S6-C7-C8 -177°, 7.2

C=C[C@@H](CF)S/C=C\Cl:

1: C1-C2-C3-C4 -8°; C2-C3-C4-F5 65°; C2-C3-S6-C7 -56°; C3-S6-C7-C8 179°, 0.0
2: C1-C2-C3-C4 123°; C2-C3-C4-F5 60°; C2-C3-S6-C7 67°; C3-S6-C7-C8 175°, 0.1
3: C1-C2-C3-C4 -3°; C2-C3-C4-F5 -66°; C2-C3-S6-C7 158°; C3-S6-C7-C8 171°, 0.8
4: C1-C2-C3-C4 118°; C2-C3-C4-F5 -177°; C2-C3-S6-C7 166°; C3-S6-C7-C8 180°, 2.4
5: C1-C2-C3-C4 117°; C2-C3-C4-F5 58°; C2-C3-S6-C7 -60°; C3-S6-C7-C8 172°, 4.0